## Calculated enthalpies of homolysis (isolated molecules, 298.15 K, from a machine-learned potential, ±2 kJ/mol)

### Cc1ccc(-c2ccno2)cc1

bond,radicals formed,enthalpy of homolysis (kJ/mol)
C-H,[CH2]c1ccc(-c2ccno2)cc1 + [H],370
C-C,[CH3] + [c]1ccc(-c2ccno2)cc1,435
C-H,Cc1c[c]c(-c2ccno2)cc1 + [H],472
C-H,Cc1[c]cc(-c2ccno2)cc1 + [H],472
C-H,Cc1ccc(-c2c[c]no2)cc1 + [H],489
C-H,Cc1ccc(-c2[c]cno2)cc1 + [H],506
C-C,Cc1cc[c]cc1 + [c]1ccno1,531

### Cc1ccc(-c2ccon2)cc1

bond,radicals formed,enthalpy of homolysis (kJ/mol)
C-H,[CH2]c1ccc(-c2ccon2)cc1 + [H],371
C-C,[CH3] + [c]1ccc(-c2ccon2)cc1,434
C-H,Cc1[c]cc(-c2ccon2)cc1 + [H],472
C-H,Cc1c[c]c(-c2ccon2)cc1 + [H],477
C-H,Cc1ccc(-c2c[c]on2)cc1 + [H],496
C-H,Cc1ccc(-c2[c]con2)cc1 + [H],505
C-C,Cc1cc[c]cc1 + [c]1ccon1,519

### Cc1ccno1

bond,radicals formed,enthalpy of homolysis (kJ/mol)
C-H,[CH2]c1ccno1 + [H],377
C-C,[CH3] + [c]1ccno1,471
C-H,Cc1c[c]no1 + [H],488
C-H,Cc1[c]cno1 + [H],508